Acidities (computed, gas phase, 298.15 K, ±2 kJ/mol):

O=C(O)CC(O)c1ccncc1

ion formed	atom	deprotonation enthalpy (kJ/mol)
O=C([O-])CC(O)c1ccncc1	O	1373
O=C(O)[CH-]C(O)c1ccncc1	C	1475

O=C(O)CCC(O)CO

ion formed	atom	deprotonation enthalpy (kJ/mol)
O=C([O-])CCC(O)CO	O	1382
O=C(O)[CH-]CC(O)CO	C	1479
O=C(O)CCC([O-])CO	O	1504

O=CCC(O)C(F)(F)F

ion formed	atom	deprotonation enthalpy (kJ/mol)
O=C[CH-]C(O)C(F)(F)F	C	1435
O=CCC([O-])C(F)(F)F	O	1472